Distorted molecules: calculated positions (Å) and forces (eV/Å, ±0.009); atoms in the order of the SMILES, hydrogens last

C#COC

Energy above the relaxed shape: 0.129 eV

atom x y z Fx Fy Fz
C1 0.188 0.444 -2.012 0.016 -0.009 -0.214
C2 0.270 -0.191 -0.989 0.082 0.365 -0.730
O3 0.403 -0.867 0.108 0.001 -0.675 -0.373
C4 -0.187 -0.234 1.218 2.029 2.481 0.629
H5 0.140 0.945 -2.963 -0.018 -0.242 0.566
H6 -1.205 -0.006 1.074 -1.271 -0.026 -0.288
H7 -0.014 -0.842 2.074 -0.013 -0.581 0.492
H8 0.365 0.762 1.378 -0.826 -1.312 -0.081

O=CCCC(=O)c1ccccc1

Energy above the relaxed shape: 1.875 eV

atom x y z Fx Fy Fz
O1 3.367 -0.406 -0.752 1.028 0.876 1.097
C2 3.061 -0.266 -1.910 1.054 -1.450 1.275
C3 1.794 -0.840 -2.268 -1.739 6.217 -6.329
C4 0.678 -0.835 -1.377 -0.694 -1.729 2.523
C5 0.315 0.455 -0.669 0.337 0.324 -0.255
O6 0.750 1.520 -1.060 -0.019 -0.093 0.013
C7 -0.609 0.390 0.502 -0.021 -0.109 -0.048
C8 -1.119 -0.817 0.980 -0.022 -0.031 0.020
C9 -1.980 -0.829 2.072 0.014 -0.011 -0.023
C10 -2.335 0.363 2.691 -0.010 -0.017 0.007
C11 -1.828 1.571 2.217 -0.001 0.011 0.016
C12 -0.969 1.585 1.130 0.031 0.018 -0.065
H13 3.801 0.098 -2.644 -0.475 0.117 -0.112
H14 1.400 0.218 -3.125 1.066 -2.355 1.797
H15 1.822 -1.484 -3.093 0.100 -1.623 -0.726
H16 1.066 -1.541 -0.643 -0.835 -0.160 0.948
H17 -0.235 -1.268 -1.789 0.180 -0.018 -0.152
H18 -0.848 -1.751 0.509 0.004 0.017 0.013
H19 -2.368 -1.768 2.440 -0.003 0.008 -0.004
H20 -3.004 0.352 3.539 0.003 0.008 0.002
H21 -2.104 2.498 2.700 0.006 0.002 -0.005
H22 -0.563 2.510 0.746 -0.002 0.001 0.010